Reaction energies, computed (gas phase, 298.15 K, ±0.8 kcal/mol)

reaction	type	ΔH (kcal/mol)	Gibbs energy of reaction (kcal/mol)
CC(=O)OC1CCC(P(C)C)C1=O + [H][H] -> CC(=O)OC1CCC(P(C)C)C1O	hydrogenation of the C=O bond	-17.5	-8.5
CC(=O)OC1CCC(P(C)C)C1=O + CN -> CN=C1C(OC(C)=O)CCC1P(C)C + O	imine formation with methylamine	-1.7	-0.8